Calculated positions (Å), a molecule relaxed and distorted. Atoms in the order of the SMILES, hydrogens last

## COCCC(=O)OCC=O

Relaxed:
atom x y z
C1 1.591 -1.164 -2.265
O2 0.474 -0.995 -1.421
C3 0.569 -1.798 -0.266
C4 -0.581 -1.420 0.638
C5 -0.425 0.008 1.087
O6 0.598 0.497 1.491
O7 -1.579 0.699 0.997
C8 -1.465 2.061 1.407
C9 -0.610 2.858 0.446
O10 -0.344 4.016 0.641
H11 1.675 -2.201 -2.603
H12 1.449 -0.517 -3.125
H13 2.514 -0.885 -1.751
H14 1.519 -1.615 0.244
H15 0.513 -2.859 -0.533
H16 -0.575 -2.050 1.528
H17 -1.532 -1.546 0.127
H18 -2.478 2.456 1.400
H19 -1.044 2.138 2.407
H20 -0.270 2.317 -0.453

1.137 eV higher:
atom x y z
C1 1.602 -1.186 -2.241
O2 0.502 -1.025 -1.382
C3 0.581 -1.861 -0.321
C4 -0.567 -1.377 0.653
C5 -0.431 -0.031 1.137
O6 0.633 0.526 1.449
O7 -1.591 0.690 0.950
C8 -1.483 2.032 1.395
C9 -0.521 2.884 0.475
O10 -0.322 4.046 0.573
H11 1.682 -2.166 -2.551
H12 1.480 -0.492 -3.187
H13 2.527 -0.942 -1.770
H14 1.495 -1.660 0.286
H15 0.509 -2.874 -0.460
H16 -0.570 -2.069 1.491
H17 -1.467 -1.592 0.160
H18 -2.430 2.476 1.380
H19 -1.026 2.193 2.410
H20 -0.302 2.274 -0.483